Enthalpies of isomers, calculated (gas phase, 298.15 K)

**C8H12N2O3 (±0.2 kcal/mol)**

isomer,relative enthalpy (kcal/mol)
CC(=O)N[C@H]1CC[C@@H](C(N)=O)C1=O,0.0
CC(=O)N[C@H]1CC[C@H](C(N)=O)C1=O,0.0

**C7H14O2S2 (±0.2 kcal/mol)**

isomer,relative enthalpy (kcal/mol)
CS(=O)(=O)[C@H]1CCCC[C@@H]1S,0.0
CS(=O)(=O)[C@H]1CCCC[C@H]1S,0.2

**C11H20O (±0.2 kcal/mol)**

isomer,relative enthalpy (kcal/mol)
OCCC1C[C@H]2CCCC[C@@H]2C1,0.0
OCC[C@H]1C[C@@H]2CCCC[C@@H]2C1,0.6
OCC[C@@H]1C[C@@H]2CCCC[C@@H]2C1,0.9

**C13H12N4OS (±0.3 kcal/mol)**

isomer,relative enthalpy (kcal/mol)
C(=N\c1cc2nc3c(nc2cn1)CCO3)/[C@H]1CCS1,0.0
C(=N/c1cc2nc3c(nc2cn1)CCO3)/[C@H]1CCS1,3.7

**C9H9F3O3 (±0.2 kcal/mol)**

isomer,relative enthalpy (kcal/mol)
COC(=O)[C@@H]1C=C[C@@H](OC(F)(F)F)C=C1,0.0
COC(=O)[C@@H]1C=C[C@H](OC(F)(F)F)C=C1,0.3

**C6H8ClNO3 (±0.2 kcal/mol)**

isomer,relative enthalpy (kcal/mol)
C=C[C@H](CCl)O/C=C/[N+](=O)[O-],0.0
C=C[C@H](CCl)O/C=C\[N+](=O)[O-],3.5

**C12H19N3O4S (±0.3 kcal/mol)**

isomer,relative enthalpy (kcal/mol)
CN[C@H]1[C@H](/C=N\O)[C@]23OCC[C@H]2CS[C@@H](O)[C@H]3N1C=O,0.0
CN[C@H]1[C@H](/C=N\O)[C@]23OCC[C@H]2CS[C@H](O)[C@H]3N1C=O,0.8
CN[C@H]1[C@H](/C=N\O)[C@@]23OCC[C@@H]2CS[C@H](O)[C@@H]3N1C=O,1.4
CN[C@H]1[C@H](/C=N\O)[C@]23OCC[C@@H]2CS[C@H](O)[C@@H]3N1C=O,6.6

**C8H11F3O (±0.5 kcal/mol)**

isomer,relative enthalpy (kcal/mol)
C[C@H]1C[C@@H](C(F)(F)F)CCC1=O,0.0
C[C@H]1CCC(=O)[C@@H](C(F)(F)F)C1,3.5
CC[C@H]1CC[C@H](C(F)(F)F)C1=O,6.0
FC(F)(F)O[C@]12CCC[C@H]1CC2,22.8
FC(F)(F)O[C@H]1C[C@@H]2CC[C@@H]2C1,25.0
FC(F)(F)O[C@H]1CCC[C@H]2C[C@H]21,25.5
FC(F)(F)O[C@H]1CC[C@H]2C[C@H]2C1,25.6
FC(F)(F)[C@H]1CO[C@H](C2CC2)C1,34.3